Geometry and vibrations (calculated, gas phase, Å, at the energy minimum)

C[P@@](CF)c1cnnnc1O[C@H](S)CO, C7H11FN3O2PS

Harmonic vibrations (cm^-1): 33, 47, 61, 73, 102, 124, 133, 166, 169, 181, 202, 219, 242, 284, 300, 321, 364, 382, 394, 415, 437, 472, 598, 612, 653, 683, 697, 728, 739, 806, 827, 876, 899, 917, 939, 958, 1004, 1023, 1029, 1038, 1079, 1108, 1141, 1176, 1212, 1267, 1271, 1298, 1318, 1322, 1336, 1349, 1381, 1433, 1440, 1470, 1477, 1484, 1519, 1552, 1576, 2716, 3020, 3048, 3053, 3111, 3111, 3135, 3138, 3156, 3216, 3794
Zero-point energy: 496 kJ/mol
Entropy at 298.15 K (vibrations below 60 cm^-1 counted as 60): 542.5 J/(mol K)
Rotational constants (GHz): 0.771, 0.294, 0.235

26
C7H11FN3O2PS
C 0.582 -2.231 -1.026
P -1.112 -1.724 -0.535
C -1.670 -3.283 0.264
F -0.758 -3.825 1.164
C -0.746 -0.723 0.945
C -1.089 -1.007 2.250
N -0.869 -0.163 3.278
N -0.294 0.988 3.058
N 0.080 1.349 1.829
C -0.137 0.532 0.814
O 0.246 0.904 -0.416
C 0.769 2.228 -0.578
S -0.512 3.500 -0.477
C 1.375 2.253 -1.971
O 2.110 3.431 -2.188
H 0.498 -2.953 -1.837
H 1.129 -2.677 -0.198
H 1.115 -1.359 -1.396
H -1.839 -4.017 -0.524
H -2.611 -3.119 0.790
H -1.556 -1.939 2.533
H 1.521 2.425 0.180
H -0.414 3.695 0.841
H 2.073 1.423 -2.059
H 0.583 2.116 -2.714
H 1.525 4.177 -2.027

ClCc1ccc(C2CC2)cc1, C10H11Cl

Harmonic vibrations (cm^-1): 28, 51, 82, 155, 175, 272, 312, 377, 412, 426, 511, 557, 648, 690, 722, 758, 795, 830, 838, 847, 851, 920, 927, 928, 968, 982, 1038, 1052, 1068, 1076, 1128, 1134, 1172, 1202, 1207, 1207, 1247, 1250, 1299, 1327, 1350, 1410, 1457, 1476, 1495, 1516, 1561, 1623, 1666, 3097, 3145, 3148, 3161, 3169, 3170, 3173, 3185, 3187, 3231, 3245
Zero-point energy: 478 kJ/mol
Entropy at 298.15 K (vibrations below 60 cm^-1 counted as 60): 419.9 J/(mol K)
Rotational constants (GHz): 2.975, 0.407, 0.392

22
C10H11Cl
Cl 1.944 2.133 -3.558
C 2.225 2.248 -1.782
C 1.249 1.415 -1.021
C 0.028 1.945 -0.616
C -0.885 1.164 0.081
C -0.603 -0.167 0.391
C -1.600 -0.972 1.137
C -1.159 -2.026 2.122
C -1.787 -2.437 0.827
C 0.624 -0.694 -0.018
C 1.536 0.086 -0.714
H 3.247 1.921 -1.620
H 2.135 3.301 -1.534
H -0.213 2.974 -0.850
H -1.829 1.591 0.392
H -2.495 -0.429 1.403
H -0.096 -2.172 2.240
H -1.738 -2.134 3.026
H -1.148 -2.855 0.064
H -2.792 -2.829 0.847
H 0.877 -1.722 0.208
H 2.481 -0.341 -1.025

CN[C@@]1(SC)CC[C@@H](S(=O)(=O)[C@@H]2CC[C@@H]2C(=O)N[C@@H]2CCN2)CN1, C15H28N4O3S2

Harmonic vibrations (cm^-1): 19, 26, 46, 54, 58, 66, 82, 95, 104, 111, 130, 136, 148, 151, 166, 187, 214, 222, 226, 252, 268, 273, 276, 288, 323, 366, 375, 392, 396, 405, 440, 448, 479, 485, 492, 526, 538, 574, 604, 624, 634, 684, 700, 737, 741, 756, 764, 784, 800, 804, 843, 857, 876, 888, 914, 937, 945, 956, 958, 972, 975, 980, 985, 988, 1002, 1011, 1045, 1047, 1059, 1068, 1082, 1090, 1099, 1111, 1129, 1138, 1152, 1156, 1174, 1176, 1190, 1204, 1212, 1213, 1228, 1235, 1252, 1256, 1262, 1265, 1271, 1274, 1280, 1295, 1300, 1328, 1338, 1342, 1343, 1348, 1356, 1376, 1380, 1383, 1405, 1408, 1454, 1465, 1475, 1484, 1490, 1492, 1492, 1499, 1502, 1511, 1514, 1515, 1531, 1531, 1551, 1728, 2999, 3027, 3032, 3044, 3048, 3074, 3077, 3080, 3083, 3089, 3095, 3102, 3104, 3107, 3108, 3111, 3119, 3125, 3130, 3138, 3150, 3152, 3154, 3158, 3502, 3523, 3538, 3617
Zero-point energy: 1170 kJ/mol
Entropy at 298.15 K (vibrations below 60 cm^-1 counted as 60): 704.3 J/(mol K)
Rotational constants (GHz): 0.455, 0.112, 0.106

52
C15H28N4O3S2
C -1.889 -0.880 -4.185
N -0.690 -1.717 -4.253
C 0.252 -1.570 -3.165
S 1.588 -2.819 -3.457
C 2.250 -2.283 -5.046
C 0.796 -0.147 -3.133
C 1.643 0.161 -1.902
C 0.973 -0.278 -0.598
S -0.324 0.890 -0.133
O 0.263 1.800 0.819
O -0.958 1.450 -1.296
C -1.611 -0.035 0.684
C -2.690 0.886 1.297
C -2.780 -0.095 2.486
C -1.423 -0.715 2.078
C -0.149 -0.276 2.772
O 0.900 -0.841 2.497
N -0.237 0.754 3.647
C 0.906 1.576 3.948
C 1.227 1.959 5.403
C 1.474 3.373 4.842
N 0.662 2.993 3.663
C 0.509 -1.719 -0.717
N -0.361 -1.884 -1.878
H -2.616 -1.283 -4.886
H -2.335 -0.843 -3.188
H -1.661 0.136 -4.496
H -0.943 -2.694 -4.321
H 2.795 -3.128 -5.461
H 2.932 -1.444 -4.930
H 1.428 -2.018 -5.705
H 1.375 0.025 -4.039
H -0.053 0.531 -3.149
H 2.589 -0.382 -1.957
H 1.878 1.225 -1.874
H 1.660 -0.206 0.243
H -2.003 -0.721 -0.066
H -2.260 1.845 1.584
H -3.581 1.051 0.700
H -2.868 0.325 3.486
H -3.580 -0.819 2.352
H -1.390 -1.801 2.034
H -1.110 1.251 3.701
H 1.760 1.137 3.432
H 0.337 1.919 6.026
H 2.051 1.442 5.885
H 2.529 3.538 4.614
H 1.086 4.220 5.402
H 0.968 3.307 2.751
H -0.024 -2.035 0.177
H 1.419 -2.328 -0.778
H -0.712 -2.834 -1.911

CN[C@@]1(SC)CC[C@@H](S(=O)(=O)[C@@H]2CC[C@@H]2C(=O)N[C@H]2CCN2)CN1, C15H28N4O3S2

Harmonic vibrations (cm^-1): 19, 28, 30, 47, 64, 77, 81, 96, 98, 113, 124, 132, 142, 160, 186, 189, 200, 208, 212, 257, 264, 273, 280, 304, 309, 320, 346, 383, 400, 408, 416, 424, 470, 487, 520, 529, 557, 574, 601, 634, 666, 680, 722, 732, 748, 752, 767, 772, 804, 819, 863, 868, 879, 896, 923, 926, 937, 939, 952, 960, 962, 968, 987, 993, 1007, 1015, 1029, 1044, 1060, 1082, 1087, 1090, 1102, 1111, 1123, 1137, 1158, 1159, 1166, 1169, 1179, 1193, 1202, 1209, 1228, 1230, 1242, 1256, 1258, 1264, 1270, 1270, 1281, 1299, 1303, 1325, 1335, 1343, 1346, 1350, 1357, 1372, 1378, 1381, 1400, 1419, 1449, 1466, 1475, 1480, 1483, 1486, 1489, 1494, 1497, 1502, 1505, 1516, 1534, 1543, 1556, 1745, 3014, 3028, 3035, 3040, 3055, 3065, 3075, 3076, 3082, 3083, 3088, 3089, 3099, 3101, 3105, 3120, 3124, 3131, 3141, 3147, 3147, 3154, 3154, 3166, 3514, 3537, 3549, 3573
Zero-point energy: 1169 kJ/mol
Entropy at 298.15 K (vibrations below 60 cm^-1 counted as 60): 705.9 J/(mol K)
Rotational constants (GHz): 0.432, 0.105, 0.095

52
C15H28N4O3S2
C 1.879 -2.456 3.540
N 1.102 -1.242 3.350
C -0.330 -1.369 3.361
S -1.094 -2.120 4.879
C -0.776 -3.895 4.708
C -0.930 0.042 3.298
C -0.582 0.731 1.981
C -1.014 -0.155 0.811
S -0.521 0.656 -0.700
O -1.176 1.943 -0.738
O 0.913 0.598 -0.797
C -1.232 -0.304 -2.013
C -0.583 -1.611 -2.507
C -1.017 -1.208 -3.933
C -1.117 0.259 -3.466
C 0.165 1.032 -3.779
O 1.115 0.506 -4.331
N 0.131 2.347 -3.444
C 1.341 3.149 -3.518
C 1.077 4.583 -3.028
C 1.676 4.118 -1.685
N 2.288 2.979 -2.405
C -0.407 -1.556 0.934
N -0.721 -2.181 2.216
H 1.782 -2.876 4.546
H 2.928 -2.231 3.356
H 1.556 -3.202 2.819
H 1.376 -0.542 4.025
H -0.675 -4.141 3.654
H 0.117 -4.195 5.246
H -1.640 -4.413 5.117
H -0.571 0.638 4.140
H -2.013 -0.042 3.401
H 0.494 0.897 1.916
H -1.081 1.696 1.917
H -2.106 -0.210 0.766
H -2.284 -0.430 -1.754
H -0.962 -2.542 -2.096
H 0.499 -1.560 -2.401
H -1.995 -1.609 -4.189
H -0.302 -1.387 -4.729
H -1.979 0.840 -3.787
H -0.570 2.625 -2.772
H 1.779 2.990 -4.499
H 0.041 4.914 -3.038
H 1.704 5.308 -3.537
H 0.906 3.826 -0.965
H 2.392 4.781 -1.203
H 2.232 2.082 -1.940
H 0.675 -1.481 0.837
H -0.775 -2.214 0.149
H -1.714 -2.367 2.287

C=C[C@@H](CN)O/C=C/CC#N, C8H12N2O

Harmonic vibrations (cm^-1): 37, 66, 92, 101, 136, 153, 190, 218, 238, 294, 337, 349, 362, 364, 438, 561, 617, 663, 718, 781, 812, 878, 887, 946, 952, 958, 977, 1004, 1017, 1051, 1064, 1126, 1133, 1218, 1237, 1242, 1299, 1312, 1328, 1351, 1381, 1390, 1395, 1405, 1451, 1483, 1485, 1669, 1694, 1718, 2301, 2997, 3047, 3054, 3081, 3105, 3150, 3161, 3196, 3207, 3250, 3504, 3591
Zero-point energy: 504 kJ/mol
Entropy at 298.15 K (vibrations below 60 cm^-1 counted as 60): 458.6 J/(mol K)
Rotational constants (GHz): 1.828, 0.547, 0.468

23
C8H12N2O
C 2.337 0.805 0.617
C 1.513 0.048 1.336
C 0.017 0.074 1.238
C -0.600 0.686 2.495
N -2.050 0.675 2.544
O -0.455 0.862 0.152
C -0.462 0.311 -1.084
C 0.052 -0.862 -1.458
C -0.037 -1.383 -2.867
C -0.708 -0.464 -3.786
N -1.240 0.275 -4.498
H 1.959 1.478 -0.140
H 3.405 0.762 0.768
H 1.911 -0.623 2.090
H -0.368 -0.947 1.121
H -0.209 0.157 3.364
H -0.254 1.718 2.562
H -2.419 1.139 1.724
H -2.402 -0.273 2.529
H -0.961 0.965 -1.787
H 0.587 -1.491 -0.763
H 0.959 -1.582 -3.264
H -0.578 -2.331 -2.893

C#CC/C=C/O[C@@H](C=C)[C@H]1CO1, C10H12O2

Harmonic vibrations (cm^-1): 25, 43, 59, 91, 105, 142, 166, 194, 238, 276, 314, 327, 378, 395, 412, 531, 581, 644, 646, 656, 713, 800, 858, 878, 885, 933, 954, 955, 962, 1006, 1019, 1032, 1065, 1095, 1148, 1159, 1166, 1182, 1211, 1241, 1276, 1287, 1293, 1320, 1340, 1357, 1384, 1448, 1456, 1482, 1533, 1698, 1737, 2177, 2995, 3032, 3062, 3115, 3142, 3159, 3160, 3176, 3185, 3213, 3257, 3462
Zero-point energy: 510 kJ/mol
Entropy at 298.15 K (vibrations below 60 cm^-1 counted as 60): 476.5 J/(mol K)
Rotational constants (GHz): 1.356, 0.516, 0.415

24
C10H12O2
C -2.590 1.696 -2.602
C -2.060 2.264 -1.681
C -1.412 2.948 -0.563
C -0.357 2.133 0.133
C 0.032 0.928 -0.268
O 1.053 0.265 0.347
C 0.997 -1.146 0.209
C 2.336 -1.732 0.525
C 3.417 -1.020 0.834
C -0.059 -1.707 1.131
C -1.408 -1.988 0.651
O -0.459 -3.044 0.842
H -3.065 1.209 -3.417
H -2.180 3.239 0.158
H -0.976 3.879 -0.930
H 0.115 2.579 0.999
H -0.411 0.432 -1.126
H 0.717 -1.410 -0.819
H 2.369 -2.814 0.500
H 3.385 0.058 0.863
H 4.352 -1.511 1.062
H 0.093 -1.490 2.183
H -2.233 -1.986 1.351
H -1.657 -1.781 -0.382